Conformers, calculated (gas phase, atoms numbered as in the SMILES, hydrogens last, ±0.1 kcal/mol)

C=CCc1c(Cl)nnnc1OC:

conformer: shape, relative energy (kcal/mol)
1: C1-C2-C3-C4 114°; C2-C3-C4-C5 87°; N9-C10-O11-C12 0°, 0.00
2: C1-C2-C3-C4 116°; C2-C3-C4-C5 -90°; N9-C10-O11-C12 -1°, 0.02
3: C1-C2-C3-C4 -3°; C2-C3-C4-C5 90°; N9-C10-O11-C12 0°, 0.05

NCC/C=C/Cc1ccccc1:

1: H13-N1-C2-C3 -64°; N1-C2-C3-C4 -64°; C2-C3-C4-C5 106°; C4-C5-C6-C7 115°; C5-C6-C7-C8 109°, 0.00
2: H13-N1-C2-C3 57°; N1-C2-C3-C4 -67°; C2-C3-C4-C5 107°; C4-C5-C6-C7 113°; C5-C6-C7-C8 -65°, 0.08
3: H13-N1-C2-C3 60°; N1-C2-C3-C4 -67°; C2-C3-C4-C5 106°; C4-C5-C6-C7 113°; C5-C6-C7-C8 108°, 0.08
4: H13-N1-C2-C3 59°; N1-C2-C3-C4 -65°; C2-C3-C4-C5 117°; C4-C5-C6-C7 3°; C5-C6-C7-C8 90°, 0.17
5: H13-N1-C2-C3 52°; N1-C2-C3-C4 -64°; C2-C3-C4-C5 109°; C4-C5-C6-C7 -121°; C5-C6-C7-C8 61°, 0.44

NCC/C=C\Cc1ccccc1:

1: H13-N1-C2-C3 62°; N1-C2-C3-C4 -66°; C2-C3-C4-C5 111°; C4-C5-C6-C7 -122°; C5-C6-C7-C8 91°, 0.00
2: H13-N1-C2-C3 -179°; N1-C2-C3-C4 -64°; C2-C3-C4-C5 115°; C4-C5-C6-C7 -122°; C5-C6-C7-C8 -95°, 0.02
3: H13-N1-C2-C3 179°; N1-C2-C3-C4 -66°; C2-C3-C4-C5 106°; C4-C5-C6-C7 113°; C5-C6-C7-C8 96°, 1.03
4: H13-N1-C2-C3 54°; N1-C2-C3-C4 -64°; C2-C3-C4-C5 105°; C4-C5-C6-C7 113°; C5-C6-C7-C8 -54°, 1.12
5: H13-N1-C2-C3 -180°; N1-C2-C3-C4 -70°; C2-C3-C4-C5 98°; C4-C5-C6-C7 -125°; C5-C6-C7-C8 20°, 1.23

C#C[C@@H]1CO[C@@H](c2ccccc2)C1:

1: O5-C6-C7-C8 9°, 0.00
2: O5-C6-C7-C8 29°, 0.44

CC[C@@](N)(C#N)C1CC1:

1: C1-C2-C3-N4 -59°; C2-C3-N4-H15 -175°; C2-C3-C7-C8 -85°, 0.00
2: C1-C2-C3-N4 -179°; C2-C3-N4-H15 -178°; C2-C3-C7-C8 -92°, 0.15
3: C1-C2-C3-N4 179°; C2-C3-N4-H15 166°; C2-C3-C7-C8 146°, 1.33
4: C1-C2-C3-N4 -61°; C2-C3-N4-H15 169°; C2-C3-C7-C8 151°, 1.43
5: C1-C2-C3-N4 -59°; C2-C3-N4-H15 -59°; C2-C3-C7-C8 -85°, 2.06

CO[C@@]1(CO)CC[C@@]1(C#CN(C)CCO)OC(=O)c1nnns1:

1: C1-O2-C3-C4 42°; O2-C3-C4-O5 62°; C3-C4-O5-H29 -44°; C10-N11-C13-C14 56°; N11-C13-C14-O15 59°, 0.00
2: C1-O2-C3-C4 -74°; O2-C3-C4-O5 -45°; C3-C4-O5-H29 34°; C10-N11-C13-C14 58°; N11-C13-C14-O15 -79°; hydrogen bond O5-H···O2 2.12 Å; hydrogen bond O15-H···O5 1.92 Å, 0.34
3: C1-O2-C3-C4 -157°; O2-C3-C4-O5 -53°; C3-C4-O5-H29 -32°; C10-N11-C13-C14 -64°; N11-C13-C14-O15 -61°; hydrogen bond O5-H···O18 1.91 Å, 0.36
4: C1-O2-C3-C4 30°; O2-C3-C4-O5 -69°; C3-C4-O5-H29 -40°; C10-N11-C13-C14 -83°; N11-C13-C14-O15 67°; hydrogen bond O15-H···O5 2.00 Å, 0.64
5: C1-O2-C3-C4 65°; O2-C3-C4-O5 56°; C3-C4-O5-H29 -40°; C10-N11-C13-C14 -65°; N11-C13-C14-O15 -64°; hydrogen bond O5-H···O2 2.29 Å, 1.84